**Conformers (computed, gas phase, atoms numbered as in the SMILES, hydrogens last, from a machine-learned potential, ±0.1 kcal/mol)**

**O[C@@H]1CCC[C@H](Cl)[C@@]1(F)C(F)(F)F**

{"conformer": "1", "shape": "H14-O1-C2-C3 167°; C6-C8-C10-F11 64°; O1 on C2 axial; Cl7 on C6 axial; F9 on C8 equatorial; C10 on C8 axial", "relative_energy_kcal_per_mol": 0.00}
{"conformer": "2", "shape": "H14-O1-C2-C3 -177°; C6-C8-C10-F11 164°; O1 on C2 equatorial; Cl7 on C6 equatorial; F9 on C8 axial; C10 on C8 equatorial", "relative_energy_kcal_per_mol": 0.41}
{"conformer": "3", "shape": "H14-O1-C2-C3 -41°; C6-C8-C10-F11 180°; O1 on C2 equatorial; Cl7 on C6 equatorial; F9 on C8 axial; C10 on C8 equatorial", "relative_energy_kcal_per_mol": 3.43}
{"conformer": "4", "shape": "H14-O1-C2-C3 72°; C6-C8-C10-F11 58°", "relative_energy_kcal_per_mol": 4.08}
{"conformer": "5", "shape": "H14-O1-C2-C3 -71°; C6-C8-C10-F11 -57°; O1 on C2 axial; Cl7 on C6 axial; F9 on C8 equatorial; C10 on C8 axial", "relative_energy_kcal_per_mol": 4.17}

**O[C@@H]1CCC[C@H](Cl)[C@]1(F)C(F)(F)F**

{"conformer": "1", "shape": "H14-O1-C2-C3 72°; C6-C8-C10-F11 169°; O1 on C2 axial; Cl7 on C6 axial; F9 on C8 axial; C10 on C8 equatorial", "relative_energy_kcal_per_mol": 0.00}
{"conformer": "2", "shape": "H14-O1-C2-C3 178°; C6-C8-C10-F11 -62°; O1 on C2 equatorial; Cl7 on C6 equatorial; F9 on C8 equatorial; C10 on C8 axial", "relative_energy_kcal_per_mol": 2.39}
{"conformer": "3", "shape": "H14-O1-C2-C3 -65°; C6-C8-C10-F11 51°; O1 on C2 axial; Cl7 on C6 axial; F9 on C8 axial; C10 on C8 equatorial", "relative_energy_kcal_per_mol": 2.46}
{"conformer": "4", "shape": "H14-O1-C2-C3 65°; C6-C8-C10-F11 -164°; O1 on C2 equatorial; Cl7 on C6 equatorial; F9 on C8 equatorial; C10 on C8 axial", "relative_energy_kcal_per_mol": 3.12}
{"conformer": "5", "shape": "H14-O1-C2-C3 -65°; C6-C8-C10-F11 59°; O1 on C2 equatorial; Cl7 on C6 equatorial; F9 on C8 equatorial; C10 on C8 axial", "relative_energy_kcal_per_mol": 5.55}

**O[C@@H]1CCC[C@@H](/N=N/[C@H]2Cc3ncnnc3C2)C1**

{"conformer": "1", "shape": "H19-O1-C2-C3 -60°; C5-C6-N7-N8 -115°; N7-N8-C9-C10 125°; O1 on C2 axial; N7 on C6 equatorial", "relative_energy_kcal_per_mol": 0.00}
{"conformer": "2", "shape": "H19-O1-C2-C3 -179°; C5-C6-N7-N8 -124°; N7-N8-C9-C10 121°; O1 on C2 axial; N7 on C6 equatorial", "relative_energy_kcal_per_mol": 0.06}
{"conformer": "3", "shape": "H19-O1-C2-C3 -61°; C5-C6-N7-N8 -123°; N7-N8-C9-C10 122°; O1 on C2 equatorial; N7 on C6 axial", "relative_energy_kcal_per_mol": 0.62}
{"conformer": "4", "shape": "H19-O1-C2-C3 -59°; C5-C6-N7-N8 4°; N7-N8-C9-C10 124°; O1 on C2 axial; N7 on C6 equatorial", "relative_energy_kcal_per_mol": 0.98}
{"conformer": "5", "shape": "H19-O1-C2-C3 -59°; C5-C6-N7-N8 -118°; N7-N8-C9-C10 -131°; O1 on C2 axial; N7 on C6 equatorial", "relative_energy_kcal_per_mol": 1.28}

**O[C@@H]1CCC[C@H](/N=N/[C@H]2Cc3ncnnc3C2)C1**

{"conformer": "1", "shape": "H19-O1-C2-C3 -58°; C5-C6-N7-N8 124°; N7-N8-C9-C10 124°; O1 on C2 equatorial; N7 on C6 equatorial", "relative_energy_kcal_per_mol": 0.00}
{"conformer": "2", "shape": "H19-O1-C2-C3 60°; C5-C6-N7-N8 122°; N7-N8-C9-C10 124°; O1 on C2 equatorial; N7 on C6 equatorial", "relative_energy_kcal_per_mol": 0.18}
{"conformer": "3", "shape": "H19-O1-C2-C3 60°; C5-C6-N7-N8 117°; N7-N8-C9-C10 121°; O1 on C2 equatorial; N7 on C6 equatorial", "relative_energy_kcal_per_mol": 0.19}
{"conformer": "4", "shape": "H19-O1-C2-C3 -57°; C5-C6-N7-N8 -112°; N7-N8-C9-C10 132°; O1 on C2 equatorial; N7 on C6 equatorial", "relative_energy_kcal_per_mol": 1.23}
{"conformer": "5", "shape": "H19-O1-C2-C3 -56°; C5-C6-N7-N8 -50°; N7-N8-C9-C10 119°; O1 on C2 equatorial; N7 on C6 equatorial", "relative_energy_kcal_per_mol": 1.78}

**O[C@@H]1CCC[C@@H](N[C@@H]2CCc3cnccc3C2)CC1**

{"conformer": "1", "shape": "H20-O1-C2-C3 -58°; C5-C6-N7-C8 -62°; C6-N7-C8-C9 -55°", "relative_energy_kcal_per_mol": 0.00}
{"conformer": "2", "shape": "H20-O1-C2-C3 -178°; C5-C6-N7-C8 -73°; C6-N7-C8-C9 -83°", "relative_energy_kcal_per_mol": 0.45}
{"conformer": "3", "shape": "H20-O1-C2-C3 -179°; C5-C6-N7-C8 -167°; C6-N7-C8-C9 174°", "relative_energy_kcal_per_mol": 0.61}
{"conformer": "4", "shape": "H20-O1-C2-C3 -178°; C5-C6-N7-C8 -179°; C6-N7-C8-C9 -175°", "relative_energy_kcal_per_mol": 0.80}
{"conformer": "5", "shape": "H20-O1-C2-C3 -58°; C5-C6-N7-C8 -160°; C6-N7-C8-C9 -127°", "relative_energy_kcal_per_mol": 1.29}

**O[C@@H]1CCC[C@@H](N[C@H]2CCc3cnccc3C2)CC1**

{"conformer": "1", "shape": "H20-O1-C2-C3 -180°; C5-C6-N7-C8 -60°; C6-N7-C8-C9 -179°", "relative_energy_kcal_per_mol": 0.00}
{"conformer": "2", "shape": "H20-O1-C2-C3 -55°; C5-C6-N7-C8 -163°; C6-N7-C8-C9 82°", "relative_energy_kcal_per_mol": 0.08}
{"conformer": "3", "shape": "H20-O1-C2-C3 -48°; C5-C6-N7-C8 -72°; C6-N7-C8-C9 -177°", "relative_energy_kcal_per_mol": 0.12}
{"conformer": "4", "shape": "H20-O1-C2-C3 56°; C5-C6-N7-C8 -71°; C6-N7-C8-C9 -177°", "relative_energy_kcal_per_mol": 0.45}
{"conformer": "5", "shape": "H20-O1-C2-C3 -48°; C5-C6-N7-C8 -172°; C6-N7-C8-C9 76°", "relative_energy_kcal_per_mol": 0.89}